Geometry (calculated, isolated molecules, Å, at the energy minimum):

35
C8H19FN4O3
H -2.47 -3.11 0.56
H 2.37 -0.44 1.99
C 1.76 0.22 0.29
O -0.41 2.38 -1.02
C 0.30 1.16 -0.95
H -0.17 -3.57 1.20
H -2.18 1.69 -1.89
N 0.18 0.28 -2.07
H 3.62 1.11 -1.42
N -0.31 -1.56 1.71
C -1.82 2.25 -1.02
H -0.51 -3.23 2.89
H 2.01 -0.69 -0.26
H -2.22 3.25 -1.07
N 2.72 1.44 -1.73
H -0.04 1.02 1.21
C -0.76 -2.94 1.87
H -3.06 -1.46 1.87
H -0.78 0.11 -2.33
H -0.61 -0.98 2.47
H 0.71 0.62 -2.86
C 1.79 1.42 -0.63
H 2.18 2.91 -2.94
O -3.05 -2.28 2.37
H 2.85 3.45 -1.57
O 2.52 0.35 1.46
F -1.92 -0.67 0.23
C -2.24 -3.18 1.62
H 1.83 2.33 -0.02
H -2.17 1.75 -0.12
C 0.22 0.36 0.38
H -0.24 -1.61 -0.34
C -0.52 -0.94 0.47
N 2.93 2.74 -2.29
H -2.50 -4.18 1.95

Structure: CO[C@]1(N)[C@@H]([C@H](F)NCCO)[C@H](O)[C@H]1NN

37
C15H15F3N2OS
C 1.64 0.65 1.50
C -0.31 1.90 -3.14
C -0.82 -0.35 -2.39
H -2.91 -0.69 -2.47
C -1.99 -0.07 0.84
H -0.92 -0.48 -3.47
H 1.12 0.53 -2.51
O -0.12 -1.50 -1.87
C 2.97 0.98 1.34
H -2.15 1.00 0.70
H -2.47 0.85 -1.76
N 1.75 1.01 3.88
C 3.69 1.32 2.48
H -0.66 -0.34 3.54
C -2.46 -0.83 -0.40
H -3.54 -0.94 -0.32
H -0.97 1.24 2.84
C -2.22 -0.21 -1.78
F 0.41 -3.58 -1.98
N -0.68 2.72 -3.87
H 4.73 1.59 2.42
C -0.57 -0.30 1.34
F 0.45 -2.44 -3.81
S 0.22 1.66 -0.59
H -2.64 -0.36 1.67
C 3.04 1.32 3.71
H 3.58 1.58 4.61
C -0.17 -2.60 -2.63
C -0.37 0.33 2.74
C 0.62 0.23 0.48
H 1.01 -0.54 -0.18
C 1.08 0.68 2.78
C 0.12 0.85 -2.22
H 3.44 0.99 0.36
H -0.41 -1.38 1.43
H -2.06 -1.85 -0.38
F -1.43 -2.97 -2.92

Structure: N#C[C@H]1S[C@H]2c3cccnc3C[C@H]2CCC[C@@H]1OC(F)(F)F

18
C5H10O3
C -0.85 -0.07 0.21
H 0.03 1.40 -1.07
H 2.42 1.27 -1.43
H 1.09 -1.49 -1.32
O -1.17 -1.43 0.13
H -1.55 0.22 2.64
C 1.15 -0.41 -1.29
H -0.83 0.10 -1.90
C -0.03 0.22 1.46
O -0.72 -0.27 2.60
C -0.14 0.32 -1.08
O -2.03 0.71 0.37
H 0.91 -0.32 1.41
C 2.33 0.19 -1.45
H 0.16 1.29 1.53
H -2.67 0.37 -0.25
H 3.24 -0.37 -1.61
H -1.35 -1.71 1.03

Structure: C=CCC(O)(O)CO